## Conformers (calculated, gas phase, atoms numbered as in the SMILES, hydrogens last, ±0.4 kJ/mol)

### CS(=O)(=O)[C@H](O)/C=C\[C@H]1CO1

conformer: shape | ΔE (kJ/mol)
1: C1-S2-C5-O6 71°; S2-C5-O6-H16 49°; S2-C5-C7-C8 -80°; C7-C8-C9-C10 145° | 0.00
2: C1-S2-C5-O6 -69°; S2-C5-O6-H16 -50°; S2-C5-C7-C8 -81°; C7-C8-C9-C10 -95° | 5.92
3: C1-S2-C5-O6 66°; S2-C5-O6-H16 54°; S2-C5-C7-C8 -82°; C7-C8-C9-C10 -103° | 6.30
4: C1-S2-C5-O6 -165°; S2-C5-O6-H16 48°; S2-C5-C7-C8 -103°; C7-C8-C9-C10 -62°; hydrogen bond O6-H···O3 2.28 Å | 9.52

### CS(=O)(=O)[C@H](O)/C=C\[C@@H]1CO1

1: C1-S2-C5-O6 -65°; S2-C5-O6-H16 -55°; S2-C5-C7-C8 -101°; C7-C8-C9-C10 75° | 0.00
2: C1-S2-C5-O6 68°; S2-C5-O6-H16 50°; S2-C5-C7-C8 113°; C7-C8-C9-C10 -140° | 5.28
3: C1-S2-C5-O6 70°; S2-C5-O6-H16 49°; S2-C5-C7-C8 -85°; C7-C8-C9-C10 -71° | 6.13
4: C1-S2-C5-O6 71°; S2-C5-O6-H16 48°; S2-C5-C7-C8 -85°; C7-C8-C9-C10 -77°; hydrogen bond O6-H···O3 2.30 Å | 6.18

### CS(=O)(=O)[C@H](O)/C=C/CC#N

1: C1-S2-C5-O6 67°; S2-C5-O6-H16 51°; S2-C5-C7-C8 118°; C7-C8-C9-C10 118° | 0.00
2: C1-S2-C5-O6 -68°; S2-C5-O6-H16 -49°; S2-C5-C7-C8 121°; C7-C8-C9-C10 -4°; hydrogen bond O6-H···O4 2.30 Å | 3.97
3: C1-S2-C5-O6 -66°; S2-C5-O6-H16 -53°; S2-C5-C7-C8 124°; C7-C8-C9-C10 -123° | 5.38
4: C1-S2-C5-O6 -66°; S2-C5-O6-H16 -55°; S2-C5-C7-C8 130°; C7-C8-C9-C10 129° | 6.93
5: C1-S2-C5-O6 70°; S2-C5-O6-H16 50°; S2-C5-C7-C8 -86°; C7-C8-C9-C10 125° | 7.37

### CS(=O)(=O)[C@H](O)/C=C\CC(=O)O

1: C1-S2-C5-O6 82°; S2-C5-O6-H17 42°; S2-C5-C7-C8 -72°; C7-C8-C9-C10 102°; C8-C9-C10-O11 1°; hydrogen bond O6-H···O4 2.19 Å | 0.00
2: C1-S2-C5-O6 -52°; S2-C5-O6-H17 -141°; S2-C5-C7-C8 84°; C7-C8-C9-C10 90°; C8-C9-C10-O11 -53°; hydrogen bond O6-H···O11 1.82 Å | 4.05
3: C1-S2-C5-O6 -56°; S2-C5-O6-H17 -71°; S2-C5-C7-C8 132°; C7-C8-C9-C10 -84°; C8-C9-C10-O11 79°; hydrogen bond O6-H···O11 1.82 Å | 4.15
4: C1-S2-C5-O6 -61°; S2-C5-O6-H17 -65°; S2-C5-C7-C8 128°; C7-C8-C9-C10 -93°; C8-C9-C10-O11 -93° | 10.17

### CS(=O)(=O)[C@H](O)/C=C\Cc1ccccc1

1: C1-S2-C5-O6 73°; S2-C5-O6-H20 48°; S2-C5-C7-C8 -89°; C7-C8-C9-C10 133°; C8-C9-C10-C11 93°; hydrogen bond O6-H···O3 2.27 Å | 0.00
2: C1-S2-C5-O6 71°; S2-C5-O6-H20 49°; S2-C5-C7-C8 -83°; C7-C8-C9-C10 -133°; C8-C9-C10-C11 -119°; hydrogen bond O6-H···O4 2.30 Å | 2.62
3: C1-S2-C5-O6 71°; S2-C5-O6-H20 49°; S2-C5-C7-C8 -82°; C7-C8-C9-C10 -136°; C8-C9-C10-C11 93° | 3.72
4: C1-S2-C5-O6 71°; S2-C5-O6-H20 46°; S2-C5-C7-C8 115°; C7-C8-C9-C10 -83°; C8-C9-C10-C11 125°; hydrogen bond O6-H···O4 2.25 Å | 4.63
5: C1-S2-C5-O6 72°; S2-C5-O6-H20 47°; S2-C5-C7-C8 121°; C7-C8-C9-C10 -101°; C8-C9-C10-C11 -75°; hydrogen bond O6-H···O3 2.25 Å | 6.48

### CS(=O)(=O)[C@H](O)/C=C\F

1: C1-S2-C5-O6 69°; S2-C5-O6-H14 49°; S2-C5-C7-C8 -97°; hydrogen bond O6-H···O3 2.29 Å | 0.00
2: C1-S2-C5-O6 -63°; S2-C5-O6-H14 -57°; S2-C5-C7-C8 -115° | 0.64
3: C1-S2-C5-O6 -163°; S2-C5-O6-H14 47°; S2-C5-C7-C8 -102°; hydrogen bond O6-H···O4 2.28 Å | 2.73
4: C1-S2-C5-O6 -58°; S2-C5-O6-H14 -73°; S2-C5-C7-C8 95° | 2.81

16
CS(=O)(=O)[C@H](O)/C=C\F conformer 1, 0.00 kJ/mol
C -1.7974 -0.2847 0.8425
S -0.1296 -0.0212 1.3561
O -0.1267 1.0526 2.3154
O 0.4720 -1.2805 1.6720
C 0.6931 0.6710 -0.1064
O 0.1930 1.9603 -0.3274
C 0.4767 -0.1534 -1.3229
C 1.3351 -1.0618 -1.7647
F 2.4892 -1.3054 -1.1406
H -2.3474 -0.5295 1.7478
H -2.1757 0.6353 0.4051
H -1.8281 -1.1115 0.1399
H 1.7442 0.6614 0.1989
H 0.2349 2.4284 0.5152
H -0.4309 0.0087 -1.8854
H 1.1976 -1.6696 -2.6453

16
CS(=O)(=O)[C@H](O)/C=C\F conformer 2, 0.64 kJ/mol
C -0.6544 -2.1695 -0.8106
S -0.9413 -0.4416 -0.6014
O -0.8220 0.2053 -1.8726
O -2.1284 -0.2729 0.1953
C 0.4239 0.0827 0.4684
O 0.2982 -0.5931 1.6918
C 0.3675 1.5685 0.5850
C 1.3119 2.3735 0.1221
F 2.4008 1.9022 -0.4967
H -1.5161 -2.5461 -1.3567
H 0.2530 -2.3056 -1.3919
H -0.5811 -2.6371 0.1662
H 1.3507 -0.2415 0.0005
H -0.5758 -0.3881 2.0443
H -0.4929 2.0136 1.0637
H 1.3060 3.4498 0.1926

16
CS(=O)(=O)[C@H](O)/C=C\F conformer 3, 2.73 kJ/mol
C -0.3001 -0.9197 1.6956
S 0.6687 -1.1900 0.2467
O 2.0139 -0.7789 0.5129
O 0.4043 -2.5159 -0.2480
C -0.0949 -0.0875 -0.9883
O 0.3489 -0.5185 -2.2407
C 0.3178 1.3211 -0.7687
C -0.4515 2.2296 -0.1880
F -1.6861 1.9290 0.2517
H -0.2240 0.1259 1.9809
H -1.3289 -1.2085 1.5023
H 0.1384 -1.5537 2.4626
H -1.1730 -0.2168 -0.8556
H 0.2421 -1.4778 -2.2718
H 1.3104 1.6031 -1.0847
H -0.1862 3.2587 -0.0068

16
CS(=O)(=O)[C@H](O)/C=C\F conformer 4, 2.81 kJ/mol
C -1.1267 -1.0578 -1.8866
S -1.0805 -0.4190 -0.2422
O -2.1775 0.4886 -0.0636
O -0.8864 -1.5165 0.6612
C 0.4538 0.5589 -0.2312
O 1.5297 -0.2663 -0.5557
C 0.5152 1.2631 1.0879
C 1.1613 0.8376 2.1638
F 1.8749 -0.3014 2.1771
H -1.2127 -0.2317 -2.5867
H -0.2281 -1.6407 -2.0608
H -2.0126 -1.6868 -1.9309
H 0.3433 1.2825 -1.0386
H 1.7104 -0.8338 0.2009
H -0.0546 2.1737 1.1931
H 1.1904 1.3494 3.1123